Calculated conformers (gas phase, atoms numbered as in the SMILES, hydrogens last, ±0.4 kJ/mol):

**C#Cc1nc([C@H](Br)c2nncc(CC(=O)O)c2C(F)F)cn1C=C**

conformer: shape, relative energy (kJ/mol)
1: N4-C5-C6-Br7 -53°; C5-C6-C8-N9 -117°; C11-C12-C13-C14 96°; C12-C13-C14-O15 -4°; C13-C14-O16-H30 180°, 0.00
2: N4-C5-C6-Br7 73°; C5-C6-C8-N9 -111°; C11-C12-C13-C14 -85°; C12-C13-C14-O15 15°; C13-C14-O16-H30 -179°, 3.46
3: N4-C5-C6-Br7 164°; C5-C6-C8-N9 -126°; C11-C12-C13-C14 -93°; C12-C13-C14-O15 -160°; C13-C14-O16-H30 179°, 7.61
4: N4-C5-C6-Br7 74°; C5-C6-C8-N9 -109°; C11-C12-C13-C14 -67°; C12-C13-C14-O15 148°; C13-C14-O16-H30 -178°, 9.18
5: N4-C5-C6-Br7 74°; C5-C6-C8-N9 -109°; C11-C12-C13-C14 88°; C12-C13-C14-O15 -18°; C13-C14-O16-H30 179°, 10.34

**CCC=C=C[S@](C)=O**

1: C1-C2-C3-C4 -118°; C4-C5-S6-C7 -120°, 0.00
2: C1-C2-C3-C4 118°; C4-C5-S6-C7 -120°, 0.21
3: C1-C2-C3-C4 -120°; C4-C5-S6-C7 117°, 0.91
4: C1-C2-C3-C4 116°; C4-C5-S6-C7 -61°, 4.83
5: C1-C2-C3-C4 119°; C4-C5-S6-C7 -59°, 5.10

**O=C(/C=C(/O)Oc1ccccc1)CS**

1: O1-C2-C3-C4 -179°; C3-C4-O5-H16 7°; C3-C4-O6-C7 -144°; C4-O6-C7-C8 -135°; O1-C2-C13-S14 -104°, 0.00
2: O1-C2-C3-C4 180°; C3-C4-O5-H16 -175°; C3-C4-O6-C7 -138°; C4-O6-C7-C8 40°; O1-C2-C13-S14 -103°, 1.12
3: O1-C2-C3-C4 -180°; C3-C4-O5-H16 -167°; C3-C4-O6-C7 -114°; C4-O6-C7-C8 -166°; O1-C2-C13-S14 100°, 3.49
4: O1-C2-C3-C4 -179°; C3-C4-O5-H16 -169°; C3-C4-O6-C7 -113°; C4-O6-C7-C8 -165°; O1-C2-C13-S14 -3°, 4.00
5: O1-C2-C3-C4 -179°; C3-C4-O5-H16 170°; C3-C4-O6-C7 108°; C4-O6-C7-C8 170°; O1-C2-C13-S14 0°, 4.09